# Bonds broken and formed, computed (isolated molecules, 298.15 K, bond dissociation enthalpies in kJ/mol, ±3 kJ/mol)

CC(=O)OCNC(=O)OCN(C)C + CCl → COC(C)=O + CN(C)COC(=O)NCCl
Broken: O-C in CC(=O)OCNC(=O)OCN(C)C 367.1, C-Cl in CCl 349.7
Formed: O-C in COC(C)=O 364.8, C-Cl in CN(C)COC(=O)NCCl 331.7
ΔH = 716.8 - 696.5 = 20.3 kJ/mol